## Effects of one substituent, calculated (isolated molecules, 298.15 K, ±3 kJ/mol)

### Bond dissociation enthalpy

| substituent | molecule | product | bond dissociation enthalpy (kJ/mol) |
| --- | --- | --- | --- |
| benzyl | O=C(CCl)Nc1cccc(Cc2ccccc2)c1 | O=[C]CCl + [NH]c1cccc(Cc2ccccc2)c1 | 358 |
| isopropyl | CC(C)c1cccc(NC(=O)CCl)c1 | CC(C)c1cccc([NH])c1 + O=[C]CCl | 359 |
| H | O=C(CCl)Nc1ccccc1 | O=[C]CCl + [NH]c1ccccc1 | 358 |
| nitro | O=C(CCl)Nc1cccc([N+](=O)[O-])c1 | O=[C]CCl + [NH]c1cccc([N+](=O)[O-])c1 | 362 |
| hydroxymethyl | O=C(CCl)Nc1cccc(CO)c1 | O=[C]CCl + [NH]c1cccc(CO)c1 | 358 |

| substituent | molecule | product | bond dissociation enthalpy (kJ/mol) |
| --- | --- | --- | --- |
| H | c1ccc(Cc2ccc3cc[nH]c3c2)cc1 | [c]1cc(Cc2ccccc2)cc2[nH]ccc12 + [H] | 472 |
| hydroxy | Oc1c[nH]c2cc(Cc3ccccc3)ccc12 | Oc1c[nH]c2cc(Cc3ccccc3)c[c]c12 + [H] | 470 |
| methylthio | CSc1c[nH]c2cc(Cc3ccccc3)ccc12 | CSc1c[nH]c2cc(Cc3ccccc3)c[c]c12 + [H] | 474 |
| methoxy | COc1c[nH]c2cc(Cc3ccccc3)ccc12 | COc1c[nH]c2cc(Cc3ccccc3)c[c]c12 + [H] | 476 |
| ethynyl | C#Cc1c[nH]c2cc(Cc3ccccc3)ccc12 | C#Cc1c[nH]c2cc(Cc3ccccc3)c[c]c12 + [H] | 477 |

### Deprotonation enthalpy

| substituent | molecule | product | deprotonation enthalpy (kJ/mol) |
| --- | --- | --- | --- |
| hydroxy | NC(CO)CC=O | [NH-]C(CO)CC=O | 1564 |
| methoxy | COCC(N)CC=O | COCC([NH-])CC=O | 1611 |
| methylthio | CSCC(N)CC=O | CSCC([NH-])CC=O | 1608 |
| cyclopropyl | NC(CC=O)CC1CC1 | [NH-]C(CC=O)CC1CC1 | 1604 |
| acetamido | CC(=O)NCC(N)CC=O | CC(=O)NCC([NH-])CC=O | 1556 |